Tautomeric equilibria, computed (gas phase, 298.15 K, ±0.018 eV)

tautomer A: tautomer B | ΔH (A to B) (eV) | ΔG (A to B) (eV)
[O-][N+](O)=C1C=NC=N1: O=[N+]([O-])c1c[nH]cn1 | -0.765 | -0.779
O=[N+]([O-])c1cnc[nH]1: O=[N+]([O-])c1c[nH]cn1 | -0.001 | -0.008
O=[N+]([O-])C1C=NC=N1: O=[N+]([O-])c1c[nH]cn1 | -0.939 | -0.922
COC(=O)c1cnc(C(=N)O)[nH]1: COC(=O)c1c[nH]c(C(N)=O)n1 | -0.552 | -0.563
COC(=O)c1c[nH]c(C(=N)O)n1: COC(=O)c1c[nH]c(C(N)=O)n1 | -0.539 | -0.560
COC(=O)C1=NC(C(N)=O)N=C1: COC(=O)c1c[nH]c(C(N)=O)n1 | -1.264 | -1.258
COC(=O)c1cnc(C(N)=O)[nH]1: COC(=O)c1c[nH]c(C(N)=O)n1 | 0.064 | 0.066
C=C(O)NCC(=N)OC: COC(=N)CNC(C)=O | -1.046 | -1.078
COC(=N)CN=C(C)O: COC(=N)CNC(C)=O | -0.496 | -0.508